## Conformers of COC1(OC)CCS[C@@](Cl)(CCCc2ncccn2)C1, calculated (gas phase, atoms numbered as in the SMILES, hydrogens last, ±0.4 kJ/mol)

{"conformer": "1", "shape": "C1-O2-C3-O4 -58°; O2-C3-O4-C5 -59°; S8-C9-C11-C12 -175°; C9-C11-C12-C13 -128°; C11-C12-C13-C14 66°; O2 on C3 axial; O4 on C3 equatorial; Cl10 on C9 axial; C11 on C9 equatorial", "relative_energy_kj_per_mol": 0.0}
{"conformer": "2", "shape": "C1-O2-C3-O4 -59°; O2-C3-O4-C5 -60°; S8-C9-C11-C12 -59°; C9-C11-C12-C13 -111°; C11-C12-C13-C14 -62°; O2 on C3 axial; O4 on C3 equatorial; Cl10 on C9 equatorial; C11 on C9 axial", "relative_energy_kj_per_mol": 13.4}
{"conformer": "3", "shape": "C1-O2-C3-O4 -58°; O2-C3-O4-C5 98°; S8-C9-C11-C12 -58°; C9-C11-C12-C13 179°; C11-C12-C13-C14 62°; O2 on C3 axial; O4 on C3 equatorial; Cl10 on C9 axial; C11 on C9 equatorial", "relative_energy_kj_per_mol": 20.1}
{"conformer": "4", "shape": "C1-O2-C3-O4 61°; O2-C3-O4-C5 64°; S8-C9-C11-C12 75°; C9-C11-C12-C13 -74°; C11-C12-C13-C14 92°", "relative_energy_kj_per_mol": 20.1}
{"conformer": "5", "shape": "C1-O2-C3-O4 -54°; O2-C3-O4-C5 -62°; S8-C9-C11-C12 69°; C9-C11-C12-C13 -176°; C11-C12-C13-C14 180°", "relative_energy_kj_per_mol": 20.6}